Geometry and vibrations of N#Cc1ccc(/C=C/C=C/C(F)(F)F)cc1, C12H8F3N, computed (isolated molecules, Å, at the energy minimum)

Harmonic vibrations (cm^-1): 19, 34, 47, 56, 107, 126, 165, 180, 208, 232, 312, 322, 405, 414, 418, 460, 477, 527, 552, 554, 579, 583, 656, 696, 732, 746, 818, 847, 854, 857, 888, 897, 963, 978, 989, 1020, 1037, 1130, 1135, 1176, 1193, 1198, 1225, 1244, 1263, 1305, 1316, 1328, 1334, 1346, 1382, 1444, 1547, 1603, 1655, 1672, 1711, 2280, 3149, 3167, 3181, 3186, 3197, 3198, 3212, 3214
Zero-point energy: 447.1 kJ/mol
Entropy at 298.15 K (vibrations below 60 cm^-1 counted as 60): 506.5 J/(mol K)
Rotational constants (GHz): 2.513, 0.131, 0.128

24
C12H8F3N
N 2.1226 -4.1952 4.5117
C 1.8437 -3.4415 3.6776
C 1.4977 -2.5078 2.6464
C 0.2104 -1.9636 2.5995
C -0.1231 -1.0637 1.6035
C 0.8140 -0.6873 0.6321
C 0.5105 0.2519 -0.4456
C -0.6914 0.7822 -0.7328
C -0.8813 1.7006 -1.8346
C -2.0658 2.2363 -2.1481
C -2.2494 3.1761 -3.2876
F -1.1116 3.4287 -3.9392
F -2.7415 4.3522 -2.8732
F -3.1215 2.6897 -4.1823
C 2.0986 -1.2368 0.6980
C 2.4445 -2.1401 1.6910
H -0.5167 -2.2480 3.3458
H -1.1196 -0.6469 1.5884
H 1.3511 0.5271 -1.0740
H -1.5659 0.5273 -0.1464
H -0.0111 1.9560 -2.4263
H -2.9663 2.0150 -1.5918
H 2.8334 -0.9524 -0.0429
H 3.4387 -2.5597 1.7307